# Calculated bond dissociation enthalpy by substituent (isolated molecules, 298.15 K, ±1.8 kJ/mol)

| substituent | molecule | product | bond dissociation enthalpy (kJ/mol) |
| --- | --- | --- | --- |
| tert-butyl | C=CCC(C)CC(C)(C)C | C=CC[CH]CC(C)(C)C + [CH3] | 362 |
| methylthio | C=CCC(C)CSC | C=CC[CH]CSC + [CH3] | 366 |
| chloro | C=CCC(C)CCl | C=CC[CH]CCl + [CH3] | 369 |
| ethyl | C=CCC(C)CCC | C=CC[CH]CCC + [CH3] | 370 |
| trifluoromethyl | C=CCC(C)CC(F)(F)F | C=CC[CH]CC(F)(F)F + [CH3] | 370 |
| H | C=CCC(C)C | C=CC[CH]C + [CH3] | 372 |
| cyclopropyl | C=CCC(C)CC1CC1 | C=CC[CH]CC1CC1 + [CH3] | 372 |
| phenyl | C=CCC(C)Cc1ccccc1 | C=CC[CH]Cc1ccccc1 + [CH3] | 373 |
| acetamido | C=CCC(C)CNC(C)=O | C=CC[CH]CNC(C)=O + [CH3] | 374 |
| carbamoyl | C=CCC(C)CC(N)=O | C=CC[CH]CC(N)=O + [CH3] | 374 |
| methoxycarbonyl | C=CCC(C)CC(=O)OC | C=CC[CH]CC(=O)OC + [CH3] | 375 |
| ethynyl | C#CCC(C)CC=C | C#CC[CH]CC=C + [CH3] | 379 |